# Calculated reaction enthalpies from bond strengths (gas phase, 298.15 K, bond dissociation enthalpies in kcal/mol, ±0.5 kcal/mol)

CC(C)C1CCN(Br)CC1 + ClCl -> CCl + CC(Cl)C1CCN(Br)CC1; broken C-C in CC(C)C1CCN(Br)CC1 87.5, Cl-Cl in ClCl 57.8; formed C-Cl in CCl 83.6, C-Cl in CC(Cl)C1CCN(Br)CC1 85.0; ΔH 145.3 - 168.6 = -23.3 kcal/mol

CC1C=COC1 + O -> OC1C=COC1 + C; broken C-C in CC1C=COC1 71.9, O-H in O 118.6; formed C-O in OC1C=COC1 79.9, C-H in C 104.7; ΔH 190.5 - 184.6 = 5.9 kcal/mol

O=C(CS)c1cccc([N+](=O)[O-])c1 + CCl -> CC(=O)CS + O=[N+]([O-])c1cccc(Cl)c1; broken C-C in O=C(CS)c1cccc([N+](=O)[O-])c1 97.7, C-Cl in CCl 83.6; formed C-C in CC(=O)CS 84.8, C-Cl in O=[N+]([O-])c1cccc(Cl)c1 96.2; ΔH 181.3 - 181.0 = 0.3 kcal/mol

O=CCCCCBr + C -> CC(Br)CCCC=O + [H][H]; broken C-H in O=CCCCCBr 98.5, C-H in C 104.7; formed C-C in CC(Br)CCCC=O 88.6, H-H in [H][H] 104.1; ΔH 203.2 - 192.7 = 10.5 kcal/mol